Tautomeric equilibria (calculated, gas phase, 298.15 K, ±1.7 kJ/mol)

| tautomer A | tautomer B | ΔH (A to B) (kJ/mol) | ΔG (A to B) (kJ/mol) |
| --- | --- | --- | --- |
| C#CCOC(O)=CC1CCC1 | C#CCOC(=O)CC1CCC1 | -106 | -106 |
| C#CCOC(O)=CCC | C#CCOC(=O)CCC | -109 | -107 |
| C#CCOC(O)=CCN | C#CCOC(=O)CCN | -95 | -98 |
| C#CCOC(O)=CCO | C#CCOC(=O)CCO | -110 | -110 |